Calculated reaction energies (gas phase, 298.15 K, from a machine-learned potential, ±3 kJ/mol):

reaction,type,ΔH (kJ/mol),Gibbs energy of reaction (kJ/mol)
CCC1CC(C)C(=O)O1 + C ⇌ CC + CC1CC(C)C(=O)O1,exchange of groups with methane,11.8,8.5
CCC1CC(C2CC2)C(=O)O1 + ClCl ⇌ CCC1CC(Cl)(C2CC2)C(=O)O1 + Cl,chlorination of a saturated carbon,-122.6,-117.5
CCC1CC(C=O)C(=O)O1 + ClCl ⇌ CCC1CC(Cl)(C=O)C(=O)O1 + Cl,chlorination of a saturated carbon,-108.8,-106.6
CCC1CC(CN)C(=O)O1 + C ⇌ CC + CC1CC(CN)C(=O)O1,exchange of groups with methane,11.8,8.3